A relaxed molecule: calculated positions (Å); atoms in the order of the SMILES, hydrogens last

N#CCOC(=N)CC(=O)O:

atom x y z
N1 3.678 -0.247 2.814
C2 2.813 -0.612 2.142
C3 1.729 -1.117 1.299
O4 1.033 0.014 0.790
C5 -0.012 -0.304 -0.018
N6 -0.302 -1.506 -0.263
C7 -0.644 0.979 -0.479
C8 -1.835 0.847 -1.389
O9 -2.320 -0.171 -1.811
O10 -2.318 2.062 -1.694
H11 1.062 -1.749 1.883
H12 2.133 -1.718 0.486
H13 -1.105 -1.547 -0.882
H14 -0.944 1.563 0.392
H15 0.106 1.584 -0.988
H16 -3.074 1.920 -2.279

Bonds of each atom but hydrogen, with their lengths:
N1: C2 1.155
C2: N1 1.155, C3 1.463
C3: C2 1.463, O4 1.422, H11 1.089, H12 1.089
O4: C3 1.422, C5 1.359
C5: O4 1.359, N6 1.261, C7 1.503
N6: C5 1.261, H13 1.015
C7: C5 1.503, C8 1.505, H14 1.091, H15 1.090
C8: C7 1.505, O9 1.204, O10 1.343
O9: C8 1.204
O10: C8 1.343, H16 0.966

Angles: N1–C2–C3 178°, C2–C3–O4 107°, C3–O4–C5 114°, O4–C5–N6 121°, O4–C5–C7 108°, N6–C5–C7 131°, C5–C7–C8 116°, C7–C8–O9 127°, C7–C8–O10 110°, O9–C8–O10 123°